Electron affinities of radicals, calculated (isolated molecules, 298.15 K, ±0.5 kcal/mol):

{"radical": "C=C([CH]C(=O)O)C1CC1", "anion": "C=C([CH-]C(=O)O)C1CC1", "electron_affinity_kcal_per_mol": 42.9}
{"radical": "C=C(CC[O])C1CC1", "anion": "C=C(CC[O-])C1CC1", "electron_affinity_kcal_per_mol": 47.3}
{"radical": "C=C(CC([O])=O)C1CC1", "anion": "C=C(CC(=O)[O-])C1CC1", "electron_affinity_kcal_per_mol": 80.4}